**Computed geometry (isolated molecules, Å, at the energy minimum)**

37
C13H16N4O3S
N 3.860 1.164 -2.061
N 1.883 0.055 -2.236
H 2.157 0.074 -3.204
C 5.407 2.423 1.060
C 3.601 1.560 1.986
C -1.934 -2.501 1.374
H -4.592 0.865 1.637
S -5.007 -0.363 -0.413
N 0.235 -0.646 -0.741
H -3.944 1.723 0.214
C 2.759 0.653 -1.368
C 4.780 1.759 -1.369
H 2.991 1.336 2.840
C 0.665 -0.602 -2.014
C -2.220 -0.494 -0.627
O -0.836 -1.714 0.939
H -2.094 0.421 -0.045
H -1.716 -2.776 2.403
C 3.494 1.324 0.647
C -4.760 1.112 0.591
H 6.347 2.942 1.109
H -3.581 -2.134 -0.805
N 2.522 0.695 -0.088
C -3.452 -1.259 -0.160
H -1.983 -3.417 0.773
H 5.632 2.153 -1.911
O 4.767 2.228 2.227
H -5.684 1.679 0.514
H -4.074 -2.378 1.582
H 0.807 -0.240 -0.010
H -2.298 -0.232 -1.682
O 0.071 -1.080 -2.965
C -0.977 -1.348 -0.416
C -3.247 -1.739 1.271
H -3.208 -0.884 1.949
H -1.038 -2.243 -1.046
C 4.667 1.885 0.044
SMILES: CS[C@@H]1CCO[C@H](NC(=O)Nc2ncc3cocc3n2)C1

20
C7H9NO3
C 1.257 -1.106 0.711
H -2.316 -1.962 -1.243
C -0.729 -0.584 -1.365
O 1.997 1.690 1.217
O 2.200 -1.138 1.758
H 2.598 -0.262 1.802
H 0.179 3.202 0.065
H -1.292 -2.035 -2.780
C 0.243 0.011 0.926
H -1.869 -0.306 0.404
N 0.009 2.217 0.189
H -0.120 -0.072 1.953
H 1.747 -0.986 -0.260
C -1.484 -1.581 -1.820
H 0.749 -2.068 0.706
H 0.095 -0.214 -1.966
C -1.138 1.587 -0.277
C 0.898 1.375 0.822
C -0.957 0.088 -0.041
O -2.065 2.144 -0.801
SMILES: C=C[C@@H]1C(=O)NC(=O)[C@@H]1CO

20
C7H9NO3
H 2.147 0.363 1.993
H 1.455 1.139 -2.686
C 0.150 0.611 2.575
O -1.083 0.447 -2.628
C -0.527 0.007 -0.289
C 1.106 0.299 1.704
H -0.902 0.554 2.329
H 1.156 -1.228 0.238
H -0.962 -2.038 -0.785
O 2.962 0.790 -0.557
H -2.623 -0.565 -1.582
O -2.724 -0.943 -0.701
C -1.429 -1.219 -0.224
C -0.277 0.422 -1.726
C 1.798 0.525 -0.695
H -1.531 -1.541 0.811
C 0.872 -0.170 0.300
N 1.052 0.771 -1.839
H 0.402 0.932 3.575
H -1.042 0.844 0.189
SMILES: C=C[C@@H]1C(=O)NC(=O)[C@H]1CO

24
C9H12N2O
C -0.797 -0.764 1.677
C 1.628 -0.690 0.333
N -1.792 0.689 0.031
C 2.899 -0.608 -0.452
H 4.901 -0.746 -0.262
C 1.518 -1.425 1.510
H 0.659 0.528 -1.112
H 2.350 -1.999 1.890
C 0.528 -0.006 -0.183
H -3.976 1.039 -1.523
C -1.830 1.183 -1.332
H 0.186 -2.034 3.081
C -0.695 -0.025 0.487
H -1.741 -0.788 2.205
H -3.223 2.173 -2.639
O 2.916 -0.292 -1.627
N 4.042 -0.933 0.223
C -3.188 1.787 -1.623
C 0.293 -1.457 2.173
H -1.057 1.944 -1.449
H 4.057 -0.888 1.224
H -2.672 0.323 0.354
H -3.401 2.604 -0.935
H -1.606 0.386 -2.051
SMILES: CCNc1cccc(C(N)=O)c1